**Geometry (calculated, gas phase, Å, at the energy minimum)**

**CS[C@@]1(O)C[C@@](NO)(OC[Si](C)(C)C)CCN1, C10H24N2O3SSi**

41
C10H24N2O3SSi
C 3.31 1.01 -2.99
S -1.21 -3.36 2.36
H -2.59 0.19 -0.28
C -0.47 -1.08 0.97
H 1.64 -0.20 -0.49
H 0.95 0.97 1.63
N -2.65 -1.25 2.01
H -0.48 -0.07 3.17
N -0.05 1.16 1.69
H 0.57 -4.66 3.18
H 3.81 0.11 -2.65
H 0.86 -0.51 -4.64
H -0.44 2.43 -3.06
H -2.59 0.76 2.72
H 1.23 -1.49 -3.22
H 1.21 -3.22 2.37
C 0.74 -0.58 -3.56
H -0.81 -1.66 0.11
C -0.71 0.40 0.64
C -1.26 -1.54 2.20
H 0.59 -1.28 1.13
C -2.91 0.18 1.84
H -0.32 -0.66 -3.33
H -0.58 2.90 2.22
H -3.16 -1.60 2.80
C 0.63 2.48 -3.28
C 0.44 -3.58 3.05
H 1.63 1.57 -0.31
H -2.34 1.76 0.47
O -0.71 -0.99 3.39
H 0.52 -3.08 4.01
H 0.74 2.62 -4.36
H 3.53 1.12 -4.06
H -3.98 0.32 1.73
C 1.18 0.73 -0.85
O -0.15 2.56 1.43
O -0.24 0.72 -0.66
H 3.75 1.86 -2.47
H 1.04 3.35 -2.78
Si 1.47 0.92 -2.71
C -2.20 0.69 0.60

Rotational constants (GHz): 0.599, 0.203, 0.180

**CS[C@@]1(O)C[C@](NO)(OC[Si](C)(C)C)CCN1, C10H24N2O3SSi**

41
C10H24N2O3SSi
H 1.53 0.18 -2.06
H 3.94 -0.59 3.46
C -3.67 1.49 -3.42
C 0.35 -0.58 1.68
H -0.59 0.61 -3.28
H -1.29 -0.96 -1.67
H 2.76 -2.32 0.53
H 0.69 -1.36 4.83
H 3.44 0.31 2.02
S -3.17 0.58 -1.96
C 3.09 -0.14 2.95
N -0.56 -1.10 -0.97
O 0.44 -1.86 -1.66
C -0.09 1.43 -2.76
H -1.88 0.52 0.48
H 0.51 1.97 -3.50
C -0.01 0.20 -0.58
H -0.42 -1.32 1.43
H 0.32 -2.87 3.98
H -2.89 1.50 -4.17
N -1.03 2.38 -2.18
H -0.75 1.88 0.49
H 1.69 -3.51 1.28
H 3.30 -3.25 1.93
C 0.81 0.89 -1.66
C -1.94 1.81 -1.25
C -1.18 1.09 -0.13
H -0.13 0.20 2.28
H 2.70 0.66 3.59
H 0.70 -2.51 -1.00
H 1.90 -2.64 4.74
H -3.95 2.51 -3.16
C 2.44 -2.75 1.48
C 1.10 -2.14 4.18
O 0.90 -0.01 0.48
H 1.34 1.72 -1.20
H -1.52 2.93 -2.87
Si 1.77 -1.41 2.59
O -2.67 2.91 -0.74
H -3.46 2.55 -0.34
H -4.54 0.98 -3.83

Rotational constants (GHz): 0.777, 0.185, 0.180

**CCc1nnnn1[C@@H](O)S(N)(=O)=O, C4H9N5O3S**

22
C4H9N5O3S
H -1.23 2.18 0.24
N -2.10 -0.72 1.51
H -1.18 0.73 -1.86
H -2.50 1.91 -1.89
N -0.09 -0.25 0.87
N 2.37 -2.08 -0.08
C -2.11 1.03 -1.38
H 3.12 -1.89 0.57
O 1.94 0.75 1.29
N -1.23 -1.67 1.95
S 1.90 -0.76 -0.88
N -0.03 -1.40 1.58
H -2.85 1.60 0.57
C 1.06 0.35 0.29
H -2.82 0.21 -1.50
C -1.38 0.15 0.84
O 0.91 -1.14 -1.84
H 1.60 -2.58 0.35
H 0.72 1.18 -0.34
O 3.08 -0.04 -1.23
C -1.91 1.33 0.10
H 2.73 1.09 0.86

Rotational constants (GHz): 1.142, 0.580, 0.501